# Electron affinities of radicals, computed (isolated molecules, 298.15 K, from a machine-learned potential, ±0.5 kcal/mol)

radical,anion,electron affinity (kcal/mol)
N[C](C(=O)O)C(=O)OCC(F)(F)F,N[C-](C(=O)O)C(=O)OCC(F)(F)F,53.6
[NH]CCC=Cc1cccc(Cl)c1,[NH-]CCC=Cc1cccc(Cl)c1,25.8
O=C1[CH]C(=O)N(CCO)C(=O)N1,O=c1[cH-]c(=O)n(CCO)c(=O)[nH]1,85.3
O=C1CC(=O)N(CCO)C(=O)[N]1,O=C1CC(=O)N(CCO)C(=O)[N-]1,104.2
CC#C[CH]C(=O)CB(O)O,CC#C[CH-]C(=O)CB(O)O,54.1
CC#CCC(=O)[CH]B(O)O,CC#CCC(=O)[CH-]B(O)O,62.4
CC#CCC(=O)CB([O])O,CC#CCC(=O)CB([O-])O,84.7
[CH2]C(=O)OCC(O)C(O)c1ccc(C#N)cc1,[CH2-]C(=O)OCC(O)C(O)c1ccc(C#N)cc1,64.7
CC(=O)OCC([O])C(O)c1ccc(C#N)cc1,CC(=O)OCC([O-])C(O)c1ccc(C#N)cc1,78.8
CC(=O)OCC(O)C([O])c1ccc(C#N)cc1,CC(=O)OCC(O)C([O-])c1ccc(C#N)cc1,77.6
O=C=CC=C[CH]C(=O)O,O=C=CC=C[CH-]C(=O)O,42.8
[O]C(=O)CC=CC=C=O,O=C=CC=CCC(=O)[O-],84.7
C=C[CH]C(=O)Cc1cccs1,C=C[CH-]C(=O)Cc1cccs1,47.5
C=CCC(=O)[CH]c1cccs1,C=CCC(=O)[CH-]c1cccs1,48.7
[CH2]C(=O)CNc1cccc(S)c1,[CH2-]C(=O)CNc1cccc(S)c1,55.5
CC(=O)[CH]Nc1cccc(S)c1,CC(=O)[CH-]Nc1cccc(S)c1,38.3
CC(=O)C[N]c1cccc(S)c1,CC(=O)C[N-]c1cccc(S)c1,51.9
CC(=O)CNc1cccc([S])c1,CC(=O)CNc1cccc([S-])c1,55.0
CC(CCl)OC(=O)[CH]OC(F)(F)F,CC(CCl)OC(=O)[CH-]OC(F)(F)F,54.7
[CH2]C(=O)c1nccc(N(C)C)n1,[CH2-]C(=O)c1nccc(N(C)C)n1,42.5